Calculated bonds broken and formed (gas phase, 298.15 K, bond dissociation enthalpies in kJ/mol, ±2 kJ/mol)

N#CCC1CCCC1 (cyanomethylcyclopentane) + Br (hydrogen bromide) → N#CCBr + C1CCCC1 (cyclopentane); broken C-C in N#CCC1CCCC1 (cyanomethylcyclopentane) 336.9, Br-H in Br (hydrogen bromide) 364.7; formed C-Br in N#CCBr 242.7, C-H in C1CCCC1 (cyclopentane) 402.0; ΔH 701.6 - 644.7 = 56.9 kJ/mol